Reaction enthalpies from bond strengths, computed (gas phase, 298.15 K, bond dissociation enthalpies in kJ/mol, ±3 kJ/mol)

O=C(CC1CC1)ON=Cc1ccco1 + CCl (chloromethane) → CCC(=O)ON=Cc1ccco1 + ClC1CC1 (chlorocyclopropane); broken C-C in O=C(CC1CC1)ON=Cc1ccco1 396.4, C-Cl in CCl (chloromethane) 349.7; formed C-C in CCC(=O)ON=Cc1ccco1 362.7, C-Cl in ClC1CC1 (chlorocyclopropane) 383.8; ΔH 746.1 - 746.5 = -0.4 kJ/mol